Deprotonation enthalpies (computed, isolated molecules, 298.15 K, from a machine-learned potential, ±2 kJ/mol):

C#Cc1cccc(SC)c1:

ion formed: atom; deprotonation enthalpy (kJ/mol)
[C-]#Cc1cccc(SC)c1: C; 1544

CC(=O)Oc1cc(Cl)nc(C(=O)O)n1:

CC(=O)Oc1cc(Cl)nc(C(=O)[O-])n1: O; 1384
[CH2-]C(=O)Oc1cc(Cl)nc(C(=O)O)n1: C; 1414